Computed geometry and vibrations of C1CC[C@@H]2CCCO[C@@]23SC[C@@H]3NC1, C11H19NOS (isolated molecules, Å, at the energy minimum)

33
C1CC[C@@H]2CCCO[C@@]23SC[C@@H]3NC1 C11H19NOS
H 1.2264 0.7969 -2.5865
H 0.7933 1.5826 -1.0746
H -0.1140 -1.7164 1.2497
H 1.7563 -1.1900 2.1987
C -0.8241 -0.8932 1.2558
O -1.5045 0.9007 -0.1336
H -0.1559 -1.1378 -2.0249
H 3.3401 -0.9022 0.2692
C 2.3779 -0.3850 0.2769
C 0.1908 -0.4947 -1.2095
H -1.1910 0.7401 2.3463
H -2.3156 -2.4131 1.9225
C 0.4446 0.8769 -1.8293
H -2.8266 0.8198 -1.7010
C -2.2277 -1.4833 1.3694
C 0.8064 0.7375 2.0167
S -2.3163 -1.6679 -0.4524
C -0.8500 1.3850 -2.4494
H -2.9591 -0.7574 1.7188
H 0.7140 1.4358 1.1750
C -0.9789 -0.3994 -0.2082
H 1.2177 -2.1361 -0.2451
H 2.0673 -1.3894 -1.5641
N -0.4576 0.0451 2.2773
H 1.0241 1.3326 2.9031
C 1.4667 -1.1646 -0.6788
C -1.9606 1.4059 -1.3840
H -1.1335 0.7213 -3.2682
H -2.2892 2.4195 -1.1692
C 1.9702 -0.2195 1.7446
H -0.7137 2.3792 -2.8732
H 2.8469 0.1654 2.2680
H 2.5756 0.6058 -0.1400

Harmonic vibrations (cm^-1): 33, 128, 151, 161, 194, 207, 227, 242, 264, 299, 369, 391, 430, 436, 449, 466, 504, 554, 597, 648, 681, 719, 755, 804, 809, 837, 870, 886, 901, 904, 924, 961, 973, 1011, 1025, 1050, 1063, 1069, 1095, 1110, 1129, 1135, 1154, 1169, 1180, 1194, 1211, 1226, 1232, 1264, 1284, 1295, 1303, 1310, 1329, 1335, 1359, 1364, 1369, 1384, 1386, 1401, 1407, 1410, 1413, 1488, 1490, 1492, 1496, 1500, 1502, 1518, 1521, 1524, 2984, 3006, 3022, 3029, 3032, 3035, 3044, 3048, 3060, 3065, 3073, 3078, 3082, 3086, 3098, 3114, 3121, 3152, 3519
Zero-point energy: 775 kJ/mol
Entropy at 298.15 K (vibrations below 60 cm^-1 counted as 60): 452.9 J/(mol K)
Rotational constants (GHz): 0.791, 0.651, 0.498